Interaction energies, computed (isolated molecules, molecules kept rigid in the shapes that they have in contact, zero with the same shapes far apart, ±0.4 kJ/mol):

**O[C@@H]1CS1 and ethanol (CCO), H···O**

| distance (Å) | interaction energy (kJ/mol) |
| --- | --- |
| 1.43 | -12 |
| 1.63 | -34 |
| 1.83 | -39 |
| 2.03 | -37 |
| 2.23 | -32 |
| 2.53 | -24 |
| 2.83 | -18 |
| 3.33 | -11 |
| 3.83 | -6 |
| 4.83 | -3 |
| 5.83 | -1 |
| 7.83 | 0 |

**NS(=O)(=O)C[SiH3] and methylamine (CN), H···N**

| distance (Å) | interaction energy (kJ/mol) |
| --- | --- |
| 1.51 | -20 |
| 1.71 | -41 |
| 1.91 | -45 |
| 2.11 | -43 |
| 2.31 | -37 |
| 2.61 | -28 |
| 2.91 | -21 |
| 3.41 | -12 |
| 3.91 | -7 |
| 4.91 | -3 |
| 5.91 | -1 |
| 7.91 | 0 |